Enthalpies of homolysis (computed, isolated molecules, 298.15 K, from a machine-learned potential, ±1.9 kJ/mol)

C=CC=CCC(N)=O

bond,radicals formed,enthalpy of homolysis (kJ/mol)
C-C,vinyl radical ([CH]=C) + [CH]=CCC(N)=O,484.7
N-H,C=CC=CCC([NH])=O + hydrogen atom ([H]),469.0
C-H,[CH]=CC=CCC(N)=O + hydrogen atom ([H]),467.6
C-H,C=CC=[C]CC(N)=O + hydrogen atom ([H]),455.7
C-H,C=C[C]=CCC(N)=O + hydrogen atom ([H]),428.6
C-H,C=[C]C=CCC(N)=O + hydrogen atom ([H]),418.6
C-N,C=CC=CC[C]=O + amino radical ([NH2]),410.5
C-C,[CH]=CC=C + [CH2]C(N)=O,409.3
C-H,C=CC=C[CH]C(N)=O + hydrogen atom ([H]),326.1
C-C,[CH2]C=CC=C + N[C]=O,278.7

C=CC=CCC1CC1

bond,radicals formed,enthalpy of homolysis (kJ/mol)
C-C,vinyl radical ([CH]=C) + [CH]=CCC1CC1,486.0
C-H,[CH]=CC=CCC1CC1 + hydrogen atom ([H]),467.5
C-H,C=CC=CCC1[CH]C1 + hydrogen atom ([H]),455.5
C-H,C=CC=[C]CC1CC1 + hydrogen atom ([H]),455.4
C-H,C=CC=CC[C]1CC1 + hydrogen atom ([H]),446.5
C-H,C=C[C]=CCC1CC1 + hydrogen atom ([H]),428.6
C-H,C=[C]C=CCC1CC1 + hydrogen atom ([H]),423.8
C-C,[CH]=CC=C + [CH2]C1CC1,414.2
C-C,[CH2]C=CC=C + [CH]1CC1,329.0
C-H,C=CC=C[CH]C1CC1 + hydrogen atom ([H]),329.0